Conformers, computed (isolated molecules, atoms numbered as in the SMILES, hydrogens last, from a machine-learned potential, ±0.4 kJ/mol)

OB(O)CC#Cc1ccco1:

conformer: shape | energy above the lowest (kJ/mol)
1: H12-O1-B2-O3 0°; O1-B2-O3-H13 -180°; O1-B2-C4-C5 180° | 0.0
2: H12-O1-B2-O3 -180°; O1-B2-O3-H13 0°; O1-B2-C4-C5 -2° | 1.9
3: H12-O1-B2-O3 180°; O1-B2-O3-H13 -180°; O1-B2-C4-C5 180° | 11.1
4: H12-O1-B2-O3 -3°; O1-B2-O3-H13 2°; O1-B2-C4-C5 -79° | 26.3
5: H12-O1-B2-O3 -2°; O1-B2-O3-H13 2°; O1-B2-C4-C5 -75° | 26.5

18
OB(O)CC#Cc1ccco1 conformer 1, 0.0 kJ/mol
O -3.8365 0.6172 2.3368
B -2.7779 0.4568 1.5006
O -2.9698 0.5190 0.1583
C -1.3554 0.2050 2.1601
C -0.3078 0.0384 1.1641
C 0.4870 -0.0903 0.2604
C 1.4508 -0.2476 -0.7606
C 2.8033 -0.0869 -0.7859
C 3.2192 -0.3964 -2.1160
C 2.0918 -0.7200 -2.7960
O 1.0013 -0.6364 -1.9930
H -4.6523 0.7682 1.8546
H -2.1523 0.3900 -0.3314
H -1.1228 1.0443 2.8190
H -1.4145 -0.6757 2.8035
H 3.4133 0.2140 0.0463
H 4.2188 -0.3798 -2.5109
H 1.9038 -1.0199 -3.8098

18
OB(O)CC#Cc1ccco1 conformer 2, 1.9 kJ/mol
O -2.7981 0.0724 -1.0480
B -3.1674 -0.1558 0.2396
O -4.4842 -0.2793 0.5477
C -2.1172 -0.2845 1.4231
C -0.7442 -0.1704 0.9545
C 0.3585 -0.0601 0.4675
C 1.6636 0.0671 -0.0600
C 2.1332 0.1755 -1.3348
C 3.5530 0.2801 -1.2327
C 3.8370 0.2270 0.0920
O 2.7039 0.0977 0.8261
H -1.8429 0.1382 -1.1346
H -5.0434 -0.1849 -0.2261
H -2.3299 0.4892 2.1643
H -2.2709 -1.2385 1.9318
H 1.5337 0.1790 -2.2273
H 4.2624 0.3806 -2.0339
H 4.7531 0.2667 0.6507

18
OB(O)CC#Cc1ccco1 conformer 3, 11.1 kJ/mol
O -3.8800 2.2902 0.6629
B -2.7036 1.6096 0.5870
O -2.0293 1.4446 1.7462
C -2.1616 1.0409 -0.8048
C -0.8855 0.3577 -0.6590
C 0.1719 -0.1836 -0.4283
C 1.4123 -0.8195 -0.1972
C 2.1474 -1.7053 -0.9256
C 3.3202 -1.9789 -0.1591
C 3.2086 -1.2415 0.9733
O 2.0553 -0.5276 0.9741
H -4.3216 2.3866 -0.1793
H -1.2088 0.9611 1.6185
H -2.9036 0.3572 -1.2259
H -2.0655 1.8639 -1.5183
H 1.8758 -2.1034 -1.8863
H 4.1335 -2.6332 -0.4158
H 3.8346 -1.1189 1.8372

18
OB(O)CC#Cc1ccco1 conformer 4, 26.3 kJ/mol
O -1.3111 1.4050 3.0143
B -0.3741 0.4179 3.0649
O -0.5055 -0.7418 3.7689
C 0.9628 0.6337 2.2460
C 0.7311 0.3431 0.8345
C 0.4995 0.0895 -0.3247
C 0.2651 -0.2003 -1.6870
C 1.0437 -0.7617 -2.6543
C 0.2544 -0.7851 -3.8437
C -0.9406 -0.2378 -3.5102
O -0.9595 0.1248 -2.2033
H -2.1257 1.2276 3.4857
H -1.3384 -0.8508 4.2290
H 1.3037 1.6652 2.3509
H 1.7453 -0.0232 2.6252
H 2.0524 -1.1082 -2.5213
H 0.5376 -1.1553 -4.8123
H -1.8407 -0.0426 -4.0625

CCO[C@]1(O)CC[C@H]1C:

1: C1-C2-O3-C4 178°; C2-O3-C4-O5 65°; O3-C4-O5-H15 62° | 0.0
2: C1-C2-O3-C4 175°; C2-O3-C4-O5 -67°; O3-C4-O5-H15 -62° | 1.2
3: C1-C2-O3-C4 174°; C2-O3-C4-O5 60°; O3-C4-O5-H15 56° | 5.6
4: C1-C2-O3-C4 -173°; C2-O3-C4-O5 -58°; O3-C4-O5-H15 -59° | 6.5

CCO[C@]1(O)CC[C@@H]1C:

1: C1-C2-O3-C4 178°; C2-O3-C4-O5 66°; O3-C4-O5-H15 63° | 0.0
2: C1-C2-O3-C4 -180°; C2-O3-C4-O5 61°; O3-C4-O5-H15 57° | 0.9

NC(=O)CSSCCc1ccccc1:

1: H15-N1-C2-O3 -9°; N1-C2-C4-S5 -36°; C2-C4-S5-S6 -57°; C4-S5-S6-C7 -93°; S5-S6-C7-C8 80° | 0.0
2: H15-N1-C2-O3 10°; N1-C2-C4-S5 98°; C2-C4-S5-S6 -65°; C4-S5-S6-C7 -93°; S5-S6-C7-C8 63° | 2.2
3: H15-N1-C2-O3 -168°; N1-C2-C4-S5 -33°; C2-C4-S5-S6 -61°; C4-S5-S6-C7 -95°; S5-S6-C7-C8 64° | 2.8
4: H15-N1-C2-O3 9°; N1-C2-C4-S5 34°; C2-C4-S5-S6 62°; C4-S5-S6-C7 82°; S5-S6-C7-C8 66° | 3.2
5: H15-N1-C2-O3 -11°; N1-C2-C4-S5 -78°; C2-C4-S5-S6 -86°; C4-S5-S6-C7 76°; S5-S6-C7-C8 49° | 3.8

CN(C)[C@H](C#N)CBr:

1: C1-N2-C4-C5 57°; N2-C4-C7-Br8 -168° | 0.0
2: C1-N2-C4-C5 61°; N2-C4-C7-Br8 -58° | 0.8
3: C1-N2-C4-C5 60°; N2-C4-C7-Br8 86° | 9.6
4: C1-N2-C4-C5 -172°; N2-C4-C7-Br8 -176° | 12.1
5: C1-N2-C4-C5 -59°; N2-C4-C7-Br8 -96° | 15.2

17
CN(C)[C@H](C#N)CBr conformer 1, 0.0 kJ/mol
C -1.1649 0.2387 1.0707
N -0.6215 -0.4679 -0.0826
C -0.3837 -1.8671 0.2469
C 0.5779 0.1478 -0.6243
C 1.6577 0.2642 0.3903
N 2.4283 0.3151 1.2515
C 0.2643 1.5049 -1.2390
Br 1.7722 2.1496 -2.2677
H -1.4198 1.2620 0.8059
H -2.0794 -0.2628 1.3785
H -0.4710 0.2537 1.9212
H 0.3389 -1.9894 1.0644
H -0.0117 -2.3913 -0.6318
H -1.3253 -2.3218 0.5461
H 0.9501 -0.5023 -1.4166
H -0.5725 1.4027 -1.9210
H 0.0603 2.2639 -0.4925

17
CN(C)[C@H](C#N)CBr conformer 2, 0.8 kJ/mol
C -0.1680 1.5515 0.0417
N -0.4289 0.2176 0.5597
C 0.1053 0.0665 1.9044
C 0.0339 -0.8422 -0.3067
C 1.5067 -0.7888 -0.5292
N 2.6490 -0.6831 -0.6798
C -0.6245 -0.8581 -1.6811
Br -2.5443 -1.0062 -1.5376
H -0.6812 1.6975 -0.9061
H -0.5680 2.2754 0.7475
H 0.9036 1.7526 -0.0938
H -0.1436 -0.9220 2.2869
H 1.1955 0.1959 1.9446
H -0.3548 0.8105 2.5505
H -0.1835 -1.7902 0.1878
H -0.2832 -1.7203 -2.2440
H -0.4139 0.0435 -2.2449

17
CN(C)[C@H](C#N)CBr conformer 3, 9.6 kJ/mol
C 1.1249 0.2796 -1.0725
N 0.6721 0.2314 0.3136
C 1.3957 -0.8017 1.0438
C -0.7602 0.0507 0.4663
C -1.2515 -1.2092 -0.1481
N -1.5516 -2.2249 -0.6130
C -1.5927 1.2579 0.0404
Br -2.0574 1.3460 -1.8417
H 0.6916 1.1319 -1.5860
H 2.2066 0.3938 -1.0680
H 0.8721 -0.6327 -1.6287
H 1.0841 -0.8002 2.0874
H 1.2331 -1.8053 0.6293
H 2.4592 -0.5785 1.0020
H -0.9366 -0.0513 1.5409
H -1.0433 2.1631 0.2770
H -2.5461 1.2493 0.5572

17
CN(C)[C@H](C#N)CBr conformer 4, 12.1 kJ/mol
C 1.3192 -1.0606 0.2782
N 0.0570 -0.4005 0.5898
C 0.2130 0.3602 1.8263
C -0.3581 0.4616 -0.5151
C -1.5234 1.2676 -0.1139
N -2.4440 1.8898 0.2033
C -0.7379 -0.3753 -1.7341
Br -1.1589 0.7582 -3.2453
H 1.2074 -1.7587 -0.5462
H 2.1131 -0.3407 0.0289
H 1.6349 -1.6294 1.1491
H 0.5184 -0.3233 2.6148
H 0.9736 1.1494 1.7353
H -0.7311 0.8146 2.1118
H 0.4399 1.1659 -0.8013
H -1.6110 -0.9833 -1.5258
H 0.0880 -0.9955 -2.0559

COc1ccc([C@H]2C=CC3=CC=C[C@H]32)cc1:

1: C1-O2-C3-C4 0°; C5-C6-C7-C8 126° | 0.0
2: C1-O2-C3-C4 -180°; C5-C6-C7-C8 126° | 0.3
3: C1-O2-C3-C4 -180°; C5-C6-C7-C8 144° | 0.4
4: C1-O2-C3-C4 -1°; C5-C6-C7-C8 -68° | 0.7